# Conformers, computed (isolated molecules, atoms numbered as in the SMILES, hydrogens last, machine-learned potential, ±0.1 kcal/mol)

## CC(C)(C)CC(C)(C)C=O

| conformer | shape | energy above the lowest (kcal/mol) |
| --- | --- | --- |
| 1 | C1-C2-C5-C6 166°; C2-C5-C6-C7 175°; C5-C6-C9-O10 136° | 0.00 |
| 2 | C1-C2-C5-C6 165°; C2-C5-C6-C7 50°; C5-C6-C9-O10 -29° | 1.06 |
| 3 | C1-C2-C5-C6 -49°; C2-C5-C6-C7 78°; C5-C6-C9-O10 -114° | 2.23 |

## Cc1ccc([C@H](C#N)CN)cc1

| conformer | shape | energy above the lowest (kcal/mol) |
| --- | --- | --- |
| 1 | C4-C5-C6-C7 26°; C5-C6-C9-N10 63°; C6-C9-N10-H21 63° | 0.00 |
| 2 | C4-C5-C6-C7 32°; C5-C6-C9-N10 -180°; C6-C9-N10-H21 60° | 0.47 |
| 3 | C4-C5-C6-C7 -140°; C5-C6-C9-N10 -61°; C6-C9-N10-H21 57° | 0.88 |
| 4 | C4-C5-C6-C7 36°; C5-C6-C9-N10 67°; C6-C9-N10-H21 75° | 1.77 |
| 5 | C4-C5-C6-C7 32°; C5-C6-C9-N10 -174°; C6-C9-N10-H21 -162° | 2.37 |

## C=Cc1nnc(OC(=O)c2cccc(/C=N\O)c2)c2cn(C)nc12

| conformer | shape | energy above the lowest (kcal/mol) |
| --- | --- | --- |
| 1 | C1-C2-C3-N4 180°; N5-C6-O7-C8 -131°; C6-O7-C8-O9 -2°; O7-C8-C10-C11 178°; C13-C14-C15-N16 0° | 0.00 |
| 2 | C1-C2-C3-N4 -179°; N5-C6-O7-C8 131°; C6-O7-C8-O9 0°; O7-C8-C10-C11 1°; C13-C14-C15-N16 178° | 0.26 |
| 3 | C1-C2-C3-N4 -180°; N5-C6-O7-C8 -131°; C6-O7-C8-O9 -1°; O7-C8-C10-C11 178°; C13-C14-C15-N16 179° | 0.31 |
| 4 | C1-C2-C3-N4 -179°; N5-C6-O7-C8 -132°; C6-O7-C8-O9 2°; O7-C8-C10-C11 -180°; C13-C14-C15-N16 -178° | 0.31 |
| 5 | C1-C2-C3-N4 0°; N5-C6-O7-C8 133°; C6-O7-C8-O9 0°; O7-C8-C10-C11 0°; C13-C14-C15-N16 -7° | 1.12 |

## C1C[C@H]2C[C@H]3CNC[C@H]3[C@H]2C1

| conformer | shape | energy above the lowest (kcal/mol) |
| --- | --- | --- |
| 1 | differs in other angles | 0.00 |
| 2 | differs in other angles | 1.52 |
| 3 | differs in other angles | 2.32 |